## Tautomeric equilibria, computed (isolated molecules, 298.15 K, machine-learned potential, ±0.02 eV)

tautomer A                tautomer B                ΔH (A to B) (eV)  ΔG (A to B) (eV)
CC(O)=CCN(C)[N+](=O)[O-]  CC(=O)CCN(C)[N+](=O)[O-]  -0.362            -0.406
C=C(O)CCN(C)[N+](=O)[O-]  CC(=O)CCN(C)[N+](=O)[O-]  -0.560            -0.576
CC(O)=CN(C)[N+](=O)[O-]   CC(=O)CN(C)[N+](=O)[O-]   -0.358            -0.385
C=C(O)CN(C)[N+](=O)[O-]   CC(=O)CN(C)[N+](=O)[O-]   -0.503            -0.526
C=C(O)NCN(C)[N+](=O)[O-]  CC(=O)NCN(C)[N+](=O)[O-]  -1.151            -1.187
CC(O)=NCN(C)[N+](=O)[O-]  CC(=O)NCN(C)[N+](=O)[O-]  -0.602            -0.651